# Conformers (computed, gas phase, atoms numbered as in the SMILES, hydrogens last, ±0.1 kcal/mol)

## CCO[C@H](NC(C)=O)[Si](C)(C)[C@H]1C[C@H]([C@H](O)n2ncnn2)CCO1

conformer	shape	ΔE (kcal/mol)
1	C1-C2-O3-C4 -72°; C2-O3-C4-N5 -67°; O3-C4-N5-C6 103°; C4-N5-C6-C7 174°; O3-C4-Si9-C10 -52°; Si9 on C12 equatorial; C15 on C14 axial; hydrogen bond N5-H···O24 2.06 Å	0.00
2	C1-C2-O3-C4 101°; C2-O3-C4-N5 -69°; O3-C4-N5-C6 98°; C4-N5-C6-C7 178°; O3-C4-Si9-C10 -177°; hydrogen bond N5-H···O24 2.07 Å	1.24
3	C1-C2-O3-C4 -178°; C2-O3-C4-N5 -68°; O3-C4-N5-C6 103°; C4-N5-C6-C7 11°; O3-C4-Si9-C10 64°	5.51
4	C1-C2-O3-C4 91°; C2-O3-C4-N5 -75°; O3-C4-N5-C6 104°; C4-N5-C6-C7 11°; O3-C4-Si9-C10 179°; Si9 on C12 axial; C15 on C14 equatorial	6.94
5	C1-C2-O3-C4 -70°; C2-O3-C4-N5 -69°; O3-C4-N5-C6 105°; C4-N5-C6-C7 -179°; O3-C4-Si9-C10 68°	7.49

## CCO[C@H](NC(C)=O)[Si](C)(C)[C@H]1C[C@H]([C@@H](O)n2ncnn2)CCO1

conformer	shape	ΔE (kcal/mol)
1	C1-C2-O3-C4 -72°; C2-O3-C4-N5 -67°; O3-C4-N5-C6 103°; C4-N5-C6-C7 175°; O3-C4-Si9-C10 -178°; Si9 on C12 equatorial; C15 on C14 axial; hydrogen bond N5-H···O24 2.09 Å	0.00
2	C1-C2-O3-C4 -178°; C2-O3-C4-N5 -70°; O3-C4-N5-C6 101°; C4-N5-C6-C7 176°; O3-C4-Si9-C10 -52°; Si9 on C12 equatorial; C15 on C14 axial; hydrogen bond N5-H···O24 2.08 Å	0.37
3	C1-C2-O3-C4 -176°; C2-O3-C4-N5 -70°; O3-C4-N5-C6 102°; C4-N5-C6-C7 -175°; O3-C4-Si9-C10 -52°; Si9 on C12 equatorial; C15 on C14 axial	5.58
4	C1-C2-O3-C4 172°; C2-O3-C4-N5 -171°; O3-C4-N5-C6 -80°; C4-N5-C6-C7 169°; O3-C4-Si9-C10 23°; Si9 on C12 equatorial; C15 on C14 axial	7.53
5	C1-C2-O3-C4 -180°; C2-O3-C4-N5 -75°; O3-C4-N5-C6 109°; C4-N5-C6-C7 180°; O3-C4-Si9-C10 145°; Si9 on C12 equatorial; C15 on C14 axial	8.15